**Computed conformers of C1C[C@@H]2COCN[C@@H]2CO1 (gas phase, atoms numbered as in the SMILES, hydrogens last, ±0.4 kJ/mol)**

conformer,shape,relative energy (kJ/mol)
1,C4 on C3 axial; N7 on C8 equatorial; C2 on C3 equatorial; C9 on C8 axial,0.0
2,differs in other angles,16.5
3,differs in other angles,20.6
4,differs in other angles,29.2
5,differs in other angles,30.4